## Conformers, calculated (gas phase, atoms numbered as in the SMILES, hydrogens last, ±0.4 kJ/mol)

### Cc1ccc(Cc2cccc(C3CC3)c2)cc1

{"conformer": "1", "shape": "C4-C5-C6-C7 61°; C5-C6-C7-C8 -131°; C10-C11-C12-C13 -147°", "relative_energy_kj_per_mol": 0.0}
{"conformer": "2", "shape": "C4-C5-C6-C7 -74°; C5-C6-C7-C8 106°; C10-C11-C12-C13 145°", "relative_energy_kj_per_mol": 1.2}
{"conformer": "3", "shape": "C4-C5-C6-C7 -61°; C5-C6-C7-C8 -65°; C10-C11-C12-C13 35°", "relative_energy_kj_per_mol": 1.2}
{"conformer": "4", "shape": "C4-C5-C6-C7 -74°; C5-C6-C7-C8 -75°; C10-C11-C12-C13 -35°", "relative_energy_kj_per_mol": 2.1}
{"conformer": "5", "shape": "C4-C5-C6-C7 -80°; C5-C6-C7-C8 99°; C10-C11-C12-C13 37°", "relative_energy_kj_per_mol": 2.3}

### CC(C)(C)/C(CBr)=N\O

{"conformer": "1", "shape": "C1-C2-C5-C6 7°; C2-C5-C6-Br7 78°; C5-N8-O9-H21 -179°", "relative_energy_kj_per_mol": 0.0}
{"conformer": "2", "shape": "C1-C2-C5-C6 0°; C2-C5-C6-Br7 -179°; C5-N8-O9-H21 179°", "relative_energy_kj_per_mol": 15.9}

### CC[N@]1[C@H](C(=O)Oc2cc3c(Cl)cccc3cc2C)[C@H]1C(C)(C)C

{"conformer": "1", "shape": "C1-C2-N3-C4 -82°; N3-C4-C5-O6 -37°; C4-C5-O7-C8 175°; C5-O7-C8-C9 -102°; C4-C20-C21-C22 29°", "relative_energy_kj_per_mol": 0.0}
{"conformer": "2", "shape": "C1-C2-N3-C4 163°; N3-C4-C5-O6 -43°; C4-C5-O7-C8 177°; C5-O7-C8-C9 106°; C4-C20-C21-C22 149°", "relative_energy_kj_per_mol": 1.3}
{"conformer": "3", "shape": "C1-C2-N3-C4 167°; N3-C4-C5-O6 141°; C4-C5-O7-C8 -178°; C5-O7-C8-C9 -102°; C4-C20-C21-C22 150°", "relative_energy_kj_per_mol": 8.6}

### CC[N@]1[C@@H](C(=O)Oc2cc3c(Cl)cccc3cc2C)[C@H]1C(C)(C)C

{"conformer": "1", "shape": "C1-C2-N3-C4 158°; N3-C4-C5-O6 -23°; C4-C5-O7-C8 180°; C5-O7-C8-C9 107°; C4-C20-C21-C22 153°", "relative_energy_kj_per_mol": 0.0}
{"conformer": "2", "shape": "C1-C2-N3-C4 156°; N3-C4-C5-O6 163°; C4-C5-O7-C8 180°; C5-O7-C8-C9 -46°; C4-C20-C21-C22 155°", "relative_energy_kj_per_mol": 3.5}
{"conformer": "3", "shape": "C1-C2-N3-C4 -86°; N3-C4-C5-O6 156°; C4-C5-O7-C8 174°; C5-O7-C8-C9 13°; C4-C20-C21-C22 155°", "relative_energy_kj_per_mol": 3.9}
{"conformer": "4", "shape": "C1-C2-N3-C4 -84°; N3-C4-C5-O6 -6°; C4-C5-O7-C8 172°; C5-O7-C8-C9 -80°; C4-C20-C21-C22 155°", "relative_energy_kj_per_mol": 4.6}